Bonds broken and formed (computed, isolated molecules, 298.15 K, bond dissociation enthalpies in kJ/mol, from a machine-learned potential, ±2 kJ/mol)

NCC1CCCC([N+](=O)[O-])O1 + C → CCN + O=[N+]([O-])C1CCCCO1; broken C-C in NCC1CCCC([N+](=O)[O-])O1 349, C-H in C 438; formed C-C in CCN 345, C-H in O=[N+]([O-])C1CCCCO1 409; ΔH 787 - 754 = 33 kJ/mol